Vibrations of O=[N+]([O-])C/C=C/C(F)(F)F, C4H4F3NO2 (computed, gas phase, harmonic)

Harmonic vibrations (cm^-1): 17, 32, 81, 108, 174, 273, 328, 403, 421, 492, 560, 572, 625, 699, 740, 839, 874, 941, 984, 1010, 1115, 1185, 1189, 1234, 1304, 1321, 1341, 1375, 1407, 1482, 1623, 1743, 3088, 3175, 3198, 3213
Zero-point energy: 2.428 eV
Entropy at 298.15 K (vibrations below 60 cm^-1 counted as 60): 410.5 J/(mol K)
Rotational constants (GHz): 3.236, 0.533, 0.522